# Bonds broken and formed, computed (isolated molecules, 298.15 K, bond dissociation enthalpies in kJ/mol, machine-learned potential, ±2 kJ/mol)

NC1CCCC1C(F)F + CCl → C + NC1CCCC1C(F)(F)Cl; broken H-C in NC1CCCC1C(F)F 424.7, C-Cl in CCl 349.7; formed H-C in C 438.0, C-Cl in NC1CCCC1C(F)(F)Cl 364.6; ΔH 774.4 - 802.6 = -28.2 kJ/mol